Computed geometry (isolated molecules, Å, at the energy minimum)

**C=C[C@@H](C)N/C=C/O, C6H11NO**

Rotational constants (GHz): 3.079, 1.251, 0.959

19
C=C[C@@H](C)N/C=C/O C6H11NO
C 1.540 -0.980 -0.116
C -1.398 -0.090 0.112
H -0.785 0.979 2.560
C -0.171 0.687 0.512
H 2.699 -2.167 -1.915
H 0.141 1.309 -0.331
O 2.004 -1.678 -2.362
H -2.982 -0.458 -1.230
H 0.397 2.160 1.981
H 0.805 -0.651 1.729
C -2.091 0.110 -1.006
H -1.781 0.852 -1.732
H 2.306 -1.644 0.270
H -1.301 2.260 1.467
H 0.554 -0.331 -1.895
H -1.726 -0.844 0.822
C 1.308 -0.944 -1.431
C -0.482 1.583 1.703
N 0.963 -0.154 0.864

**COC[C@@H](C(=O)NCS)[N+](=O)[O-], C5H10N2O4S**

Rotational constants (GHz): 1.496, 0.404, 0.347

22
COC[C@@H](C(=O)NCS)[N+](=O)[O-] C5H10N2O4S
H -0.650 -1.629 -0.932
H 1.143 -3.902 0.104
N -0.473 2.057 0.600
H 0.029 -1.880 0.687
O 1.799 -0.464 1.676
C 0.237 -1.486 -0.311
O 2.311 1.281 0.494
C -1.583 2.931 0.882
C -0.709 0.800 0.171
H -2.995 2.427 -0.920
H -1.220 3.789 1.439
H 0.380 -3.799 -1.501
H 0.451 2.442 0.488
S -2.423 3.590 -0.589
H -2.307 2.392 1.485
H 0.892 0.352 -1.196
C 1.246 -3.497 -0.906
C 0.526 -0.012 -0.238
O 1.372 -2.092 -0.876
O -1.823 0.317 0.081
N 1.648 0.274 0.724
H 2.150 -3.890 -1.361

**O=S(=O)(c1c[nH]cn1)c1ccnc2c1NCCC2, C11H12N4O2S**

Rotational constants (GHz): 0.627, 0.313, 0.270

30
O=S(=O)(c1c[nH]cn1)c1ccnc2c1NCCC2 C11H12N4O2S
H -2.661 -1.138 1.903
C -1.897 -2.807 0.782
C -0.417 -2.513 0.943
H 3.766 3.246 1.517
C -2.684 -1.506 0.874
C 3.092 1.240 1.601
O 1.488 1.706 -2.722
H -2.059 -3.277 -0.189
C 2.721 2.500 -0.169
H 0.175 -3.420 0.837
S 1.381 0.659 -1.751
C -2.117 -0.441 -0.027
H 2.728 3.353 -0.820
H 3.445 0.967 2.579
O 1.865 -0.660 -2.034
C 2.214 1.240 -0.330
C -0.293 0.543 -1.236
C -1.158 1.570 -1.607
N 3.284 2.484 1.076
H -0.795 2.372 -2.232
C -2.466 1.527 -1.171
H 0.977 -1.575 -0.350
N 2.445 0.457 0.775
H -0.227 -2.104 1.942
N -2.928 0.541 -0.386
H -3.732 -1.647 0.614
C -0.756 -0.521 -0.441
H -2.225 -3.504 1.552
N 0.006 -1.589 -0.086
H -3.173 2.296 -1.445